Conformers of CCO[C@H]1CNC[C@H]2C[C@@H](C(F)F)[C@H](CO)[C@H]21, calculated (isolated molecules, atoms numbered as in the SMILES, hydrogens last, machine-learned potential, ±0.1 kcal/mol):

| conformer | shape | ΔE (kcal/mol) |
| --- | --- | --- |
| 1 | C1-C2-O3-C4 176°; C2-O3-C4-C5 75°; C9-C10-C11-F12 -63°; C10-C14-C15-O16 161°; C14-C15-O16-H37 56°; O3 on C4 equatorial; C9 on C8 equatorial; C14 on C17 axial; hydrogen bond O16-H···O3 1.81 Å | 0.00 |
| 2 | C1-C2-O3-C4 174°; C2-O3-C4-C5 77°; C9-C10-C11-F12 -62°; C10-C14-C15-O16 -63°; C14-C15-O16-H37 175°; O3 on C4 axial; C9 on C8 axial; C14 on C17 equatorial | 0.12 |
| 3 | C1-C2-O3-C4 -179°; C2-O3-C4-C5 156°; C9-C10-C11-F12 -63°; C10-C14-C15-O16 161°; C14-C15-O16-H37 49°; O3 on C4 equatorial; C9 on C8 equatorial; C14 on C17 axial; hydrogen bond O16-H···O3 1.83 Å | 0.62 |
| 4 | C1-C2-O3-C4 -86°; C2-O3-C4-C5 149°; C9-C10-C11-F12 -63°; C10-C14-C15-O16 161°; C14-C15-O16-H37 51°; O3 on C4 equatorial; C9 on C8 equatorial; C14 on C17 axial; hydrogen bond O16-H···O3 1.81 Å | 1.17 |
| 5 | C1-C2-O3-C4 167°; C2-O3-C4-C5 63°; C9-C10-C11-F12 -179°; C10-C14-C15-O16 -65°; C14-C15-O16-H37 76°; O3 on C4 axial; C9 on C8 axial; C14 on C17 equatorial | 1.70 |